Bond strengths of FC(F)(F)c1c[nH]cn1 (calculated, isolated molecules, 298.15 K, ±2 kJ/mol):

bond: radicals formed; bond dissociation enthalpy (kJ/mol)
C-F: [F] (fluorine atom) + F[C](F)c1c[nH]cn1; 532.1
C-H: FC(F)(F)c1[c][nH]cn1 + [H] (hydrogen atom); 509.9
C-H: FC(F)(F)c1c[nH][c]n1 + [H] (hydrogen atom); 492.9
C-C: F[C](F)F + [c]1c[nH]cn1; 483.2
N-H: FC(F)(F)C1=C[N]C=N1 + [H] (hydrogen atom); 420.6